**Reaction enthalpies from bond strengths, computed (isolated molecules, 298.15 K, bond dissociation enthalpies in kcal/mol, machine-learned potential, ±0.5 kcal/mol)**

CC(C)CNCC1CC1 + F -> FCC1CC1 + CC(C)CN
Broken: C-N in CC(C)CNCC1CC1 79.6, F-H in F 136.3
Formed: C-F in FCC1CC1 110.3, N-H in CC(C)CN 99.1
ΔH = 215.9 - 209.4 = 6.5 kcal/mol

NC(F)C(=O)OCCl + [H][H] -> O=COCCl + NCF
Broken: C-C in NC(F)C(=O)OCCl 89.8, H-H in [H][H] 104.1
Formed: C-H in O=COCCl 98.0, C-H in NCF 99.6
ΔH = 193.9 - 197.6 = -3.7 kcal/mol